**Calculated reaction thermochemistry (gas phase, 298.15 K, from a machine-learned potential, ±0.7 kcal/mol)**

| reaction | type | ΔH (kcal/mol) | ΔG (kcal/mol) |
| --- | --- | --- | --- |
| N#Cc1cccnc1S + ClCl (chlorine) ⇌ N#Cc1cc(Cl)cnc1S + Cl (hydrogen chloride) | chlorination of the aromatic ring | -26.8 | -26.4 |
| N#Cc1ncccc1F + O[N+](=O)[O-] (nitric acid) ⇌ N#Cc1nccc([N+](=O)[O-])c1F + O (water) | nitration of the aromatic ring with nitric acid | -18.8 | -17.5 |